Vibrations of C#CC/C=C\CO[C@@H](C#C)C=C, C11H12O, computed (gas phase, harmonic)

Harmonic vibrations (cm^-1): 25, 36, 64, 78, 93, 144, 159, 213, 217, 282, 302, 328, 374, 402, 458, 513, 546, 580, 608, 644, 647, 652, 669, 680, 752, 885, 928, 949, 950, 967, 995, 1010, 1010, 1014, 1031, 1094, 1136, 1191, 1237, 1278, 1301, 1312, 1320, 1338, 1349, 1383, 1442, 1465, 1477, 1516, 1698, 1711, 2164, 2175, 3022, 3044, 3049, 3105, 3113, 3148, 3153, 3174, 3181, 3242, 3460, 3464
Zero-point energy: 121.4 kcal/mol
Entropy at 298.15 K (vibrations below 60 cm^-1 counted as 60): 480.5 J/(mol K)
Rotational constants (GHz): 1.035, 0.703, 0.604